Electron affinities of radicals (calculated, isolated molecules, 298.15 K, ±2 kJ/mol)

| radical | anion | electron affinity (kJ/mol) |
| --- | --- | --- |
| [C]#Cc1ccc(-c2ccc([N+](=O)[O-])cc2)o1 | [C-]#Cc1ccc(-c2ccc([N+](=O)[O-])cc2)o1 | 340 |
| [NH]CC1CC(C2CC2)CCC1=O | [NH-]CC1CC(C2CC2)CCC1=O | 122 |
| NC[C]1CC(C2CC2)CCC1=O | NC[C-]1CC(C2CC2)CCC1=O | 169 |
| NCC1CC(C2CC2)C[CH]C1=O | NCC1CC(C2CC2)C[CH-]C1=O | 186 |
| C=CCc1ccc(CC[O])cc1 | C=CCc1ccc(CC[O-])cc1 | 200 |
| [NH]c1nc2ccc(S)cc2[nH]1 | [NH-]c1nc2ccc(S)cc2[nH]1 | 230 |
| Nc1nc2ccc([S])cc2[nH]1 | Nc1nc2ccc([S-])cc2[nH]1 | 206 |
| NC1=Nc2ccc(S)cc2[N]1 | Nc1nc2ccc(S)cc2[n-]1 | 266 |
| N#C[C](N)CN | N#C[C-](N)CN | 100 |
| N#CC([NH])CN | N#CC([NH-])CN | 182 |
| N#CC(N)C[NH] | N#CC(N)C[NH-] | 150 |